# Calculated geometry (gas phase, Å, at the energy minimum)

38
C14H17N3O4
H 0.545 1.698 0.983
O -1.414 0.227 -1.011
O 1.552 -1.306 -1.556
N 0.006 1.578 0.137
C 0.873 -2.858 1.062
N -0.912 2.756 -1.762
C 0.120 -1.879 -3.392
C 0.524 -1.828 -1.943
H 0.605 -3.892 1.279
C 0.430 3.965 -0.458
H 2.110 -2.137 2.719
H -1.300 -2.537 -1.418
H 1.676 -0.160 1.417
H -0.484 0.490 4.638
C -0.029 4.779 -1.531
C -1.413 -1.704 1.110
H -0.514 -1.016 -3.593
H 1.759 -2.850 0.430
H -1.551 -2.095 2.108
C -0.141 2.728 -0.642
C -0.299 -0.703 0.865
H 1.092 4.243 0.343
C 1.099 -2.036 2.331
C -0.852 4.010 -2.315
H -0.437 -2.783 -3.629
C 0.802 -0.588 1.911
H 1.009 -1.814 -4.010
N -0.366 -2.404 -1.071
H 0.221 5.810 -1.705
O -0.263 -0.218 4.019
H -1.442 1.953 -2.059
O 0.701 1.534 3.022
H 0.414 -2.339 3.119
C 0.437 0.354 3.026
C -0.620 0.402 -0.084
C -0.231 -2.135 0.319
H -2.313 -1.488 0.553
H -1.396 4.244 -3.212
SMILES: CC(=O)N[C@@]12CC[C@H](C(=O)O)[C@]1(C(=O)Nc1ccc[nH]1)C2

30
C12H15NO2
O 2.119 0.559 0.041
H -0.831 0.397 2.877
C 1.653 1.359 1.013
H -4.238 -0.185 -2.530
H -2.856 1.614 -1.715
C -1.206 -1.317 -2.102
H 2.464 0.423 -1.933
H -3.668 -1.729 -2.758
H 1.838 2.008 -1.417
C 1.738 0.931 -1.305
H 1.074 -2.549 3.075
H -1.387 -2.363 -2.316
H 2.954 0.532 2.487
H 2.723 -1.713 3.110
C 1.893 0.750 2.372
C -2.282 -0.427 -2.050
C -0.385 -0.395 2.273
C 1.084 -0.511 2.549
H 1.598 1.499 3.106
C -2.030 0.917 -1.768
C 1.659 -1.651 2.933
H -0.898 -1.330 2.487
H -0.566 -0.138 1.226
H -0.554 2.398 -1.306
H 0.909 -1.568 -1.923
C 0.086 -0.866 -1.881
C 0.343 0.476 -1.599
C -0.734 1.359 -1.544
O 1.089 2.406 0.811
N -3.589 -0.886 -2.214
SMILES: C=C(C)CC(=O)OCc1ccc(N)cc1

39
C12H25NO
H -0.971 -2.808 -1.719
C 1.407 2.135 -1.385
H -1.410 1.583 -1.083
H 2.695 1.053 0.930
H 0.692 2.547 2.641
H 2.211 -0.591 1.368
H 1.957 0.112 -0.967
H -2.011 -0.628 -1.853
H -0.343 0.682 -2.879
H -0.052 -0.997 2.416
H 2.061 2.514 -0.604
H 2.328 0.662 2.605
H 0.109 0.430 3.444
O 0.016 -1.098 -0.007
H -2.381 -3.264 -0.753
C -1.378 0.795 -0.332
C 0.529 0.124 -2.532
H 1.932 2.256 -2.333
C 0.358 2.315 1.628
C 1.044 0.663 -1.198
H -3.157 -0.472 -0.517
H 0.915 2.950 0.947
H 0.369 -3.532 0.192
C 0.070 0.347 -0.034
C -0.222 0.076 2.467
H -1.851 1.186 0.565
C 0.563 0.817 1.377
C -1.333 -1.560 -0.039
H -1.705 -1.665 0.987
H 1.305 0.234 -3.290
H 0.267 -0.929 -2.467
C -2.100 -0.477 -0.777
H 0.519 2.768 -1.423
C -1.347 -2.919 -0.694
H -0.693 2.595 1.564
N -0.585 -3.862 0.117
C 2.040 0.465 1.572
H -1.295 0.261 2.401
H -0.551 -4.768 -0.329
SMILES: CC(C)[C@@]1(C(C)(C)C)CC[C@@H](CN)O1

31
C13H12N2O4
C 0.499 -1.788 2.295
H -1.327 0.193 -3.426
O 2.676 -1.164 1.847
H 0.057 -3.706 3.128
N 1.133 0.585 -4.217
C -0.345 -2.770 2.776
C -1.234 0.941 -1.420
H -3.249 -1.063 2.318
H 1.510 2.285 0.024
O 2.255 1.370 -4.597
C -1.025 1.866 0.913
C 0.057 -0.560 1.820
H -0.230 2.082 1.631
N 1.947 -2.048 2.273
H -2.403 -3.239 3.149
H 2.945 0.713 -4.718
C 1.419 1.562 -1.986
C -1.711 -2.497 2.780
H -1.671 2.740 0.852
C -0.444 1.533 -0.434
C -0.709 0.660 -2.669
C 0.879 1.834 -0.733
H 0.440 0.737 -4.938
O 2.334 -3.131 2.683
C -2.192 -1.284 2.317
H -2.265 0.694 -1.201
O -1.883 0.846 1.421
C -1.310 -0.310 1.837
H 0.780 0.143 1.442
C 0.622 0.970 -2.959
H 2.445 1.805 -2.209
SMILES: O=[N+]([O-])c1cccc(OCc2ccc(NO)cc2)c1

22
C8H8F3NO2
H 0.157 -0.522 -1.343
H 1.605 1.510 -0.573
H -0.189 4.044 0.963
C -0.173 1.844 0.554
H 2.076 -0.708 0.278
C -1.363 -0.405 0.179
H -2.131 -0.689 -0.538
C 1.128 -0.256 0.562
O -1.996 3.086 0.785
F 0.586 -4.188 -1.064
F 1.822 -2.492 -1.563
N -2.442 1.788 0.544
H -1.570 -0.929 1.114
C 0.016 -0.829 -0.305
C -0.653 3.089 0.785
F -0.135 -2.674 -2.418
C 0.568 -2.890 -1.298
H 1.883 1.683 1.149
O 0.044 -2.273 -0.237
H 0.926 -0.525 1.601
C 1.199 1.266 0.411
C -1.358 1.070 0.414
SMILES: FC(F)(F)O[C@@H]1CCc2conc2C1